# Computed vibrations of CC(C)c1cc(C#N)nc(N)n1, C8H10N4 (isolated molecules, harmonic)

Harmonic vibrations (cm^-1): 27, 103, 125, 144, 180, 188, 226, 260, 293, 311, 318, 393, 395, 450, 478, 518, 569, 613, 643, 688, 720, 810, 859, 861, 937, 949, 981, 988, 1036, 1082, 1136, 1147, 1181, 1206, 1243, 1323, 1349, 1399, 1408, 1419, 1476, 1485, 1493, 1498, 1508, 1523, 1604, 1618, 1649, 2291, 3040, 3041, 3050, 3117, 3119, 3126, 3131, 3227, 3619, 3755
Zero-point energy: 463 kJ/mol
Entropy at 298.15 K (vibrations below 60 cm^-1 counted as 60): 441.6 J/(mol K)
Rotational constants (GHz): 1.409, 0.655, 0.495